Conformers (calculated, isolated molecules, atoms numbered as in the SMILES, hydrogens last, from a machine-learned potential, ±0.4 kJ/mol)

**C#CC[C@H](C)Cl**

conformer	shape	ΔE (kJ/mol)
1	C2-C3-C4-C5 -65°	0.0
2	C2-C3-C4-C5 56°	4.0
3	C2-C3-C4-C5 -174°	4.5

**C#CC[C@H](Cl)Br**

conformer	shape	ΔE (kJ/mol)
1	C2-C3-C4-Cl5 -173°	0.0
2	C2-C3-C4-Cl5 61°	3.4

**C#CC[C@H](Cl)C=C**

conformer	shape	ΔE (kJ/mol)
1	C2-C3-C4-Cl5 -174°; C3-C4-C6-C7 -120°	0.0
2	C2-C3-C4-Cl5 66°; C3-C4-C6-C7 -120°	2.4
3	C2-C3-C4-Cl5 -64°; C3-C4-C6-C7 -120°	2.7
4	C2-C3-C4-Cl5 -169°; C3-C4-C6-C7 1°	3.4
5	C2-C3-C4-Cl5 -64°; C3-C4-C6-C7 1°	5.9

**C#CC[C@H](Cl)CC**

conformer	shape	ΔE (kJ/mol)
1	C2-C3-C4-Cl5 -172°; C3-C4-C6-C7 -175°	0.0
2	C2-C3-C4-Cl5 -178°; C3-C4-C6-C7 55°	1.5
3	C2-C3-C4-Cl5 67°; C3-C4-C6-C7 -173°	4.2
4	C2-C3-C4-Cl5 70°; C3-C4-C6-C7 -60°	4.5
5	C2-C3-C4-Cl5 -65°; C3-C4-C6-C7 -176°	4.6

**C#CC[C@H](Cl)CC#CC**

conformer	shape	ΔE (kJ/mol)
1	C2-C3-C4-Cl5 -174°; C3-C4-C6-C7 56°	0.0
2	C2-C3-C4-Cl5 65°; C3-C4-C6-C7 -63°	0.1
3	C2-C3-C4-Cl5 -66°; C3-C4-C6-C7 -64°	1.4
4	C2-C3-C4-Cl5 -66°; C3-C4-C6-C7 -64°	1.4
5	C2-C3-C4-Cl5 -174°; C3-C4-C6-C7 -174°	2.0

**C#CC[C@H](Cl)C[C@@H]1CO1**

conformer	shape	ΔE (kJ/mol)
1	C2-C3-C4-Cl5 -175°; C3-C4-C6-C7 -175°; C4-C6-C7-C8 140°	0.0
2	C2-C3-C4-Cl5 68°; C3-C4-C6-C7 -172°; C4-C6-C7-C8 140°	2.4
3	C2-C3-C4-Cl5 -176°; C3-C4-C6-C7 57°; C4-C6-C7-C8 -97°	2.8
4	C2-C3-C4-Cl5 -173°; C3-C4-C6-C7 -174°; C4-C6-C7-C8 -99°	2.8
5	C2-C3-C4-Cl5 -63°; C3-C4-C6-C7 -173°; C4-C6-C7-C8 141°	4.7